Reaction energies, computed (isolated molecules, 298.15 K, ±0.02 to 0.05 eV)

reaction	type	reaction enthalpy (eV)
NC(=O)c1cc(C(F)(F)F)co1 + methane, C = Cc1cc(C(F)(F)F)co1 + formamide, NC=O	exchange of groups with methane	0.323
NC(=O)c1cc(C(F)(F)F)co1 + chlorine, ClCl = NC(=O)c1occ(C(F)(F)F)c1Cl + hydrogen chloride, Cl	chlorination of the aromatic ring	-0.976
NC(=O)c1cc(C(F)(F)F)co1 + water, O = ammonia, N + O=C(O)c1cc(C(F)(F)F)co1	hydrolysis of the C(=O)-N bond	0.157
NC(=O)c1cc(C(F)(F)F)co1 + methane, C = Cc1coc(C(N)=O)c1 + fluoroform, FC(F)F	exchange of groups with methane	0.152
NC(=O)c1cc(C(F)(F)F)co1 + nitric acid, O[N+](=O)[O-] = NC(=O)c1occ(C(F)(F)F)c1[N+](=O)[O-] + water, O	nitration of the aromatic ring with nitric acid	-0.774
NC(=O)c1cc(C(F)(F)F)co1 + chlorine, ClCl = NC(=O)c1cc(C(F)(F)F)c(Cl)o1 + hydrogen chloride, Cl	chlorination of the aromatic ring	-1.058
NC(=O)c1cc(C(F)(F)F)co1 + nitric acid, O[N+](=O)[O-] = NC(=O)c1cc(C(F)(F)F)c([N+](=O)[O-])o1 + water, O	nitration of the aromatic ring with nitric acid	-0.824
C=Cc1ccc([N+](=O)[O-])s1 + hydrogen chloride, Cl = O=[N+]([O-])c1ccc(CCCl)s1	addition of hydrogen chloride to the C=C bond	-0.489
C=Cc1ccc([N+](=O)[O-])s1 + hydrogen chloride, Cl = CC(Cl)c1ccc([N+](=O)[O-])s1	addition of hydrogen chloride to the C=C bond	-0.527
C=Cc1ccc([N+](=O)[O-])s1 + chlorine, ClCl = C=Cc1sc([N+](=O)[O-])cc1Cl + hydrogen chloride, Cl	chlorination of the aromatic ring	-1.167
C=Cc1ccc([N+](=O)[O-])s1 + 3 hydrogen, [H][H] = C=Cc1ccc(N)s1 + 2 water, O	reduction of the nitro group with hydrogen	-4.749
C=Cc1ccc([N+](=O)[O-])s1 + hydrogen, [H][H] = CCc1ccc([N+](=O)[O-])s1	hydrogenation of the C=C bond	-1.208
C=Cc1ccc([N+](=O)[O-])s1 + bromine, BrBr = O=[N+]([O-])c1ccc(C(Br)CBr)s1	addition of bromine to the C=C bond	-1.036
C=Cc1ccc([N+](=O)[O-])s1 + 1,3-butadiene, C=CC=C = O=[N+]([O-])c1ccc(C2CC=CCC2)s1	Diels-Alder reaction with 1,3-butadiene	-1.632
C=Cc1ccc([N+](=O)[O-])s1 + hydrogen bromide, Br = O=[N+]([O-])c1ccc(CCBr)s1	addition of hydrogen bromide to the C=C bond	-0.585
Nc1ccc2c(Cl)c[nH]c2c1 + chlorine, ClCl = Nc1cc2[nH]cc(Cl)c2cc1Cl + hydrogen chloride, Cl	chlorination of the aromatic ring	-1.294
Nc1ccc2c(Cl)c[nH]c2c1 + nitric acid, O[N+](=O)[O-] = Nc1ccc2c(Cl)c[nH]c2c1[N+](=O)[O-] + water, O	nitration of the aromatic ring with nitric acid	-1.586
Nc1ccc2c(Cl)c[nH]c2c1 + nitric acid, O[N+](=O)[O-] = Nc1cc([N+](=O)[O-])c2c(Cl)c[nH]c2c1 + water, O	nitration of the aromatic ring with nitric acid	-1.101
Nc1ccc2c(Cl)c[nH]c2c1 + chlorine, ClCl = Nc1ccc2c(Cl)c(Cl)[nH]c2c1 + hydrogen chloride, Cl	chlorination of the aromatic ring	-1.170
CCCC(C)(C)Br + methane, C = ethane, CC + CCC(C)(C)Br	exchange of groups with methane	0.114
CCCC(C)(C)Br = C=C(C)CCC + hydrogen bromide, Br	loss of hydrogen bromide	0.838
CCCC(C)(C)Br + ammonia, N = CCCC(C)(C)N + hydrogen bromide, Br	exchange of bromine for amino	0.256
CCCC(C)(C)Br = CCC=C(C)C + hydrogen bromide, Br	loss of hydrogen bromide	0.798
CCCC(C)(C)Br + hydrogen chloride, Cl = CCCC(C)(C)Cl + hydrogen bromide, Br	exchange of bromine for chlorine	0.070
CCCC(C)(C)Br + chlorine, ClCl = CCC(Cl)C(C)(C)Br + hydrogen chloride, Cl	chlorination of a saturated carbon	-1.313
CCCC(C)(C)Br + chlorine, ClCl = CC(C)(Br)CCCCl + hydrogen chloride, Cl	chlorination of a saturated carbon	-1.262
NC(=O)COC(=O)c1cccc(Br)c1 + water, O = NC(=O)CO + O=C(O)c1cccc(Br)c1	hydrolysis of the C(=O)-O bond	0.055
NC(=O)COC(=O)c1cccc(Br)c1 + chlorine, ClCl = NC(=O)COC(=O)c1cc(Br)ccc1Cl + hydrogen chloride, Cl	chlorination of the aromatic ring	-1.083
NC(=O)COC(=O)c1cccc(Br)c1 + hydrogen chloride, Cl = NC(=O)COC(=O)c1cccc(Cl)c1 + hydrogen bromide, Br	exchange of bromine for chlorine	0.043
NC(=O)COC(=O)c1cccc(Br)c1 + nitric acid, O[N+](=O)[O-] = NC(=O)COC(=O)c1cc(Br)ccc1[N+](=O)[O-] + water, O	nitration of the aromatic ring with nitric acid	-1.048
NC(=O)COC(=O)c1cccc(Br)c1 + water, O = ammonia, N + O=C(O)COC(=O)c1cccc(Br)c1	hydrolysis of the C(=O)-N bond	0.082
NC(=O)COC(=O)c1cccc(Br)c1 + methane, C = Cc1cccc(Br)c1 + NC(=O)COC=O	exchange of groups with methane	0.384
NC(=O)COC(=O)c1cccc(Br)c1 + methane, C = acetamide, CC(N)=O + COC(=O)c1cccc(Br)c1	exchange of groups with methane	0.117
NC(=O)COC(=O)c1cccc(Br)c1 + nitric acid, O[N+](=O)[O-] = NC(=O)COC(=O)c1ccc([N+](=O)[O-])c(Br)c1 + water, O	nitration of the aromatic ring with nitric acid	-0.949
CCCNC(=O)OCN + methane, C = propane, CCC + CNC(=O)OCN	exchange of groups with methane	0.180
CCCNC(=O)OCN + water, O = CCCN + NCOC(=O)O	hydrolysis of the C(=O)-N bond	0.374
CCCNC(=O)OCN + chlorine, ClCl = NCOC(=O)NCCCCl + hydrogen chloride, Cl	chlorination of a saturated carbon	-1.287
CCCNC(=O)OCN + chlorine, ClCl = CC(Cl)CNC(=O)OCN + hydrogen chloride, Cl	chlorination of a saturated carbon	-1.413
CCCNC(=O)OCN + water, O = CCCNC(=O)O + NCO	hydrolysis of the C(=O)-O bond	0.134
OCc1nc2ccc(Cl)cc2[nH]1 + methane, C = methanol, CO + Cc1nc2ccc(Cl)cc2[nH]1	exchange of groups with methane	0.191
OCc1nc2ccc(Cl)cc2[nH]1 = O=Cc1nc2ccc(Cl)cc2[nH]1 + hydrogen, [H][H]	loss of hydrogen from the alcohol	0.692
OCc1nc2ccc(Cl)cc2[nH]1 + chlorine, ClCl = OCc1nc2ccc(Cl)c(Cl)c2[nH]1 + hydrogen chloride, Cl	chlorination of the aromatic ring	-1.209
OCc1nc2ccc(Cl)cc2[nH]1 + chlorine, ClCl = OCc1nc2c(Cl)cc(Cl)cc2[nH]1 + hydrogen chloride, Cl	chlorination of the aromatic ring	-1.210
OCc1nc2ccc(Cl)cc2[nH]1 + nitric acid, O[N+](=O)[O-] = O=[N+]([O-])c1cc(Cl)cc2[nH]c(CO)nc12 + water, O	nitration of the aromatic ring with nitric acid	-1.088
OCc1nc2ccc(Cl)cc2[nH]1 + nitric acid, O[N+](=O)[O-] = O=[N+]([O-])c1c(Cl)ccc2nc(CO)[nH]c12 + water, O	nitration of the aromatic ring with nitric acid	-1.093
OCc1nc2ccc(Cl)cc2[nH]1 + chlorine, ClCl = OC(Cl)c1nc2ccc(Cl)cc2[nH]1 + hydrogen chloride, Cl	chlorination of a saturated carbon	-1.415
COCCCCC(C)C + chlorine, ClCl = CC(C)CCCCOCCl + hydrogen chloride, Cl	chlorination of a saturated carbon	-1.407
COCCCCC(C)C + methane, C = CCC(C)C + CCCOC	exchange of groups with methane	0.120
COCCCCC(C)C + methane, C = ethane, CC + CCCCCCOC	exchange of groups with methane	0.199
COCCCCC(C)C + chlorine, ClCl = COC(Cl)CCCC(C)C + hydrogen chloride, Cl	chlorination of a saturated carbon	-1.525
CSc1ncc2c(n1)CC2O + hydrogen peroxide, OO = CS(=O)c1ncc2c(n1)CC2O + water, O	oxidation of the sulfur atom with hydrogen peroxide	-1.873
CSc1ncc2c(n1)CC2O + chlorine, ClCl = CSc1nc(Cl)c2c(n1)CC2O + hydrogen chloride, Cl	chlorination of the aromatic ring	-1.361
CSc1ncc2c(n1)CC2O + chlorine, ClCl = OC1Cc2nc(SCCl)ncc21 + hydrogen chloride, Cl	chlorination of a saturated carbon	-1.059
CSc1ncc2c(n1)CC2O + chlorine, ClCl = CSc1ncc2c(n1)CC2(O)Cl + hydrogen chloride, Cl	chlorination of a saturated carbon	-1.395
CSc1ncc2c(n1)CC2O = CSc1ncc2c(n1)C=C2 + water, O	loss of water	1.219
CSc1ncc2c(n1)CC2O + nitric acid, O[N+](=O)[O-] = CSc1nc2c(c([N+](=O)[O-])n1)C(O)C2 + water, O	nitration of the aromatic ring with nitric acid	-1.236
CSc1ncc2c(n1)CC2O = CSc1ncc2c(n1)CC2=O + hydrogen, [H][H]	loss of hydrogen from the alcohol	0.552
CC(=O)Nc1cccc(C=CCN(C)C)c1 + hydrogen chloride, Cl = CC(=O)Nc1cccc(C(Cl)CCN(C)C)c1	addition of hydrogen chloride to the C=C bond	-0.561
CC(=O)Nc1cccc(C=CCN(C)C)c1 + water, O = acetic acid, CC(=O)O + CN(C)CC=Cc1cccc(N)c1	hydrolysis of the C(=O)-N bond	0.063
CC(=O)Nc1cccc(C=CCN(C)C)c1 + nitric acid, O[N+](=O)[O-] = CC(=O)Nc1cc(C=CCN(C)C)cc([N+](=O)[O-])c1 + water, O	nitration of the aromatic ring with nitric acid	-1.287
CC(=O)Nc1cccc(C=CCN(C)C)c1 + chlorine, ClCl = CC(=O)Nc1cccc(C=CCN(C)C)c1Cl + hydrogen chloride, Cl	chlorination of the aromatic ring	-1.251
CC(=O)Nc1cccc(C=CCN(C)C)c1 + chlorine, ClCl = CC(=O)Nc1cc(Cl)cc(C=CCN(C)C)c1 + hydrogen chloride, Cl	chlorination of the aromatic ring	-1.265
CC(=O)Nc1cccc(C=CCN(C)C)c1 + hydrogen, [H][H] = CC(=O)Nc1cccc(CCCN(C)C)c1	hydrogenation of the C=C bond	-1.162
CC(=O)Nc1cccc(C=CCN(C)C)c1 + hydrogen bromide, Br = CC(=O)Nc1cccc(CC(Br)CN(C)C)c1	addition of hydrogen bromide to the C=C bond	-0.680
CC(=O)Nc1cccc(C=CCN(C)C)c1 + hydrogen chloride, Cl = CC(=O)Nc1cccc(CC(Cl)CN(C)C)c1	addition of hydrogen chloride to the C=C bond	-0.593
CC(=O)OC=CCOO + hydrogen chloride, Cl = CC(=O)OCC(Cl)COO	addition of hydrogen chloride to the C=C bond	-0.644
CC(=O)OC=CCOO + bromine, BrBr = CC(=O)OC(Br)C(Br)COO	addition of bromine to the C=C bond	-1.170
CC(=O)OC=CCOO + hydrogen bromide, Br = CC(=O)OC(Br)CCOO	addition of hydrogen bromide to the C=C bond	-0.788
CC(=O)OC=CCOO + dimethyl sulfide, CSC = CC(=O)OC=CCO + dimethyl sulfoxide, CS(C)=O	oxidation of dimethyl sulfide by the hydroperoxide	-1.953
CC(=O)OC=CCOO + 1,3-butadiene, C=CC=C = CC(=O)OC1CC=CCC1COO	Diels-Alder reaction with 1,3-butadiene	-1.803
CC(=O)OC=CCOO + hydrogen, [H][H] = CC(=O)OC=CCO + water, O	reduction of the hydroperoxide with hydrogen	-3.276
CC(=O)OC=CCOO = CC(=O)OC=CC=O + water, O	loss of water from the hydroperoxide	-2.685
CC(=O)OC=CCOO + water, O = CC(=O)OCC(O)COO	addition of water to the C=C bond	-0.496
CC(=O)Nc1cccc(C(=O)CS(C)(=O)=O)c1 + nitric acid, O[N+](=O)[O-] = CC(=O)Nc1cc(C(=O)CS(C)(=O)=O)ccc1[N+](=O)[O-] + water, O	nitration of the aromatic ring with nitric acid	-1.197
CC(=O)Nc1cccc(C(=O)CS(C)(=O)=O)c1 + chlorine, ClCl = CC(=O)Nc1cccc(C(=O)CS(C)(=O)=O)c1Cl + hydrogen chloride, Cl	chlorination of the aromatic ring	-1.090
CC(=O)Nc1cccc(C(=O)CS(C)(=O)=O)c1 + hydrogen, [H][H] = CC(=O)Nc1cccc(C(O)CS(C)(=O)=O)c1	hydrogenation of the C=O bond	-0.700
CC(=O)Nc1cccc(C(=O)CS(C)(=O)=O)c1 + water, O = acetic acid, CC(=O)O + CS(=O)(=O)CC(=O)c1cccc(N)c1	hydrolysis of the C(=O)-N bond	0.050
CC(=O)Nc1cccc(C(=O)CS(C)(=O)=O)c1 + methylamine, CN = CN=C(CS(C)(=O)=O)c1cccc(NC(C)=O)c1 + water, O	imine formation with methylamine	-0.092
CC(=O)Nc1cccc(C(=O)CS(C)(=O)=O)c1 + chlorine, ClCl = CC(=O)Nc1cc(C(=O)CS(C)(=O)=O)ccc1Cl + hydrogen chloride, Cl	chlorination of the aromatic ring	-1.283
CC(=O)Nc1cccc(C(=O)CS(C)(=O)=O)c1 + methane, C = ethane, CC + CS(=O)(=O)CC(=O)c1cccc(NC=O)c1	exchange of groups with methane	0.385
CC(=O)Nc1cccc(C(=O)CS(C)(=O)=O)c1 + chlorine, ClCl = CS(=O)(=O)CC(=O)c1cccc(NC(=O)CCl)c1 + hydrogen chloride, Cl	chlorination of a saturated carbon	-1.149